**Isomers (computed, gas phase, 298.15 K)**

**C11H13BrO (±0.02 eV)**

| isomer | enthalpy above the lowest of these (eV) |
| --- | --- |
| CC(C)c1cccc(C(=O)CBr)c1 | 0.028 |
| CC(=O)[C@H](Br)CCc1ccccc1 | 0.000 |
| C=C(C)[C@H](Br)COc1ccccc1 | 0.939 |
| C=C[C@H](Br)Cc1ccc(OC)cc1 | 1.064 |
| Br[C@H]1CO[C@H](Cc2ccccc2)C1 | 0.333 |
| Br[C@H](Cc1ccccc1)C[C@@H]1CO1 | 1.177 |

**C7H15NO2 (±0.009 eV)**

| isomer | enthalpy above the lowest of these (eV) |
| --- | --- |
| CO[C@H]1C[C@@H](N)[C@@H](OC)C1 | 0.013 |
| CO[C@H]1C[C@H](N)[C@@H](OC)C1 | 0.013 |
| CO[C@H]1C[C@H](N)[C@H](OC)C1 | 0.000 |
| CO[C@@H]1C[C@H](N)[C@@H](OC)C1 | 0.009 |

**C17H23NO (±0.013 eV)**

| isomer | enthalpy above the lowest of these (eV) |
| --- | --- |
| O=C(c1ccccc1)N1CCC[C@H]2CCCC[C@@H]2C1 | 0.000 |
| O=C(c1ccccc1)N1CCC[C@H]2CCCC[C@H]2C1 | 0.132 |

**C20H21N3O (±0.015 eV)**

| isomer | enthalpy above the lowest of these (eV) |
| --- | --- |
| c1ncc2cc3ccc(O[C@H]4CCC[C@@H]5CCN[C@@H]54)cc3cc2n1 | 0.004 |
| c1ncc2cc3ccc(O[C@H]4CCC[C@@H]5CCN[C@H]54)cc3cc2n1 | 0.035 |
| c1ncc2cc3ccc(O[C@H]4CCC[C@H]5CCN[C@@H]54)cc3cc2n1 | 0.000 |
| c1ncc2cc3ccc(O[C@H]4CCC[C@H]5CCN[C@H]54)cc3cc2n1 | 0.002 |

**C16H21NO2S2 (±0.013 eV)**

| isomer | enthalpy above the lowest of these (eV) |
| --- | --- |
| Cc1scc(C(=O)N[C@H]2CCC[C@H]3CCS[C@H]3C2)c1C=O | 0.007 |
| Cc1scc(C(=O)N[C@H]2CCC[C@@H]3CCS[C@H]3C2)c1C=O | 0.000 |
| Cc1scc(C(=O)N[C@H]2CCC[C@H]3CCS[C@@H]3C2)c1C=O | 0.004 |
| Cc1scc(C(=O)N[C@H]2CCC[C@@H]3CCS[C@@H]3C2)c1C=O | 0.138 |

**C12H18BN3O5S (±0.014 eV)**

| isomer | enthalpy above the lowest of these (eV) |
| --- | --- |
| O=S(=O)(Nc1ccc(/C=N\O)c(B(O)O)c1)[C@H]1CCCCN1 | 0.320 |
| O=S(=O)(Nc1ccc(/C=N/O)c(B(O)O)c1)[C@H]1CCCCN1 | 0.000 |

**C13H15NOSi (±0.03 eV)**

| isomer | enthalpy above the lowest of these (eV) |
| --- | --- |
| C[Si](C)(C)C(=C=O)Cc1ccc(C#N)cc1 | 0.407 |
| C=C[C@H]([SiH3])OC/C=C/c1ccc(C#N)cc1 | 3.035 |
| Cc1ccc(CO[SiH2]c2ccncc2)cc1 | 0.017 |
| COc1ccc(C[SiH2]c2ccncc2)cc1 | 1.335 |
| c1ccc(C[SiH2]OCc2ccncc2)cc1 | 0.000 |
| C=C[C@H](OC/C=C/[SiH3])c1ccc(C#N)cc1 | 2.965 |

**C7H6F2O (±0.02 eV)**

| isomer | enthalpy above the lowest of these (eV) |
| --- | --- |
| Oc1ccccc1C(F)F | 0.019 |
| Oc1ccc(C(F)F)cc1 | 0.000 |